Calculated electron affinities of radicals (gas phase, 298.15 K, ±0.02 eV):

| radical | anion | electron affinity (eV) |
| --- | --- | --- |
| CN(C)C1CCN([S])C1 | CN(C)C1CCN([S-])C1 | 1.289 |
| C=CC(C[NH])NC=CP(C)C | C=CC(C[NH-])NC=CP(C)C | 1.565 |
| N#C[C]1CCCC(C(F)(F)F)O1 | N#C[C-]1CCCC(C(F)(F)F)O1 | 1.591 |
| C=CC(CN)[N]C=CP(C)C | C=CC(CN)[N-]C=CP(C)C | 1.892 |
| CSCC(C)OC(=O)[CH]CCO | CSCC(C)OC(=O)[CH-]CCO | 2.255 |
| CSCC(C)OC(=O)CCC[O] | CSCC(C)OC(=O)CCC[O-] | 2.497 |
| C=CC=C(SC)C(=O)[S] | C=CC=C(SC)C(=O)[S-] | 2.920 |
| [O]B(O)c1nnn[nH]1 | [O-]B(O)c1nnn[nH]1 | 4.103 |
| OB(O)C1=NN=N[N]1 | OB(O)c1nnn[n-]1 | 4.350 |
| [O]P(=O)(O)OC(CO)CO | O=P([O-])(O)OC(CO)CO | 4.698 |